Calculated conformers (isolated molecules, atoms numbered as in the SMILES, hydrogens last, ±0.004 eV):

CO[C@H]1C[C@H](N)SC[C@@H](F)C[C@@H]1F

conformer	shape	energy above the lowest (eV)
1	C1-O2-C3-C4 98°; C4-C5-N6-H21 -178°	0.000
2	C1-O2-C3-C4 136°; C4-C5-N6-H21 51°	0.050
3	C1-O2-C3-C4 96°; C4-C5-N6-H21 50°	0.056
4	C1-O2-C3-C4 -75°; C4-C5-N6-H21 -178°	0.095
5	C1-O2-C3-C4 142°; C4-C5-N6-H21 173°	0.121

CO[C@H]1C[C@H](/N=C/[C@H]2CCC[C@H]3SCS[C@]23C)CO1

conformer	shape	energy above the lowest (eV)
1	C1-O2-C3-C4 -179°; C4-C5-N6-C7 121°; N6-C7-C8-C9 -8°; C7 on C8 equatorial; S13 on C12 equatorial; S15 on C16 equatorial; C17 on C16 axial	0.000
2	C1-O2-C3-C4 -179°; C4-C5-N6-C7 124°; N6-C7-C8-C9 123°; C7 on C8 equatorial; S13 on C12 equatorial; S15 on C16 equatorial; C17 on C16 axial	0.039
3	C1-O2-C3-C4 176°; C4-C5-N6-C7 -104°; N6-C7-C8-C9 132°; C7 on C8 equatorial; S13 on C12 equatorial; S15 on C16 equatorial; C17 on C16 axial	0.084
4	C1-O2-C3-C4 -59°; C4-C5-N6-C7 118°; N6-C7-C8-C9 -12°; C7 on C8 equatorial; S13 on C12 equatorial; S15 on C16 equatorial; C17 on C16 axial	0.137

CO[C@H]1C[C@H](/N=C\[C@H]2CCC[C@H]3SCS[C@]23C)CO1

conformer	shape	energy above the lowest (eV)
1	C1-O2-C3-C4 -179°; C4-C5-N6-C7 124°; N6-C7-C8-C9 133°; C7 on C8 equatorial; S13 on C12 equatorial; S15 on C16 equatorial; C17 on C16 axial	0.000
2	C1-O2-C3-C4 -179°; C4-C5-N6-C7 94°; N6-C7-C8-C9 101°; C7 on C8 equatorial; S13 on C12 equatorial; S15 on C16 equatorial; C17 on C16 axial	0.008
3	C1-O2-C3-C4 -179°; C4-C5-N6-C7 157°; N6-C7-C8-C9 125°; C7 on C8 equatorial; S13 on C12 equatorial; S15 on C16 equatorial; C17 on C16 axial	0.014
4	C1-O2-C3-C4 -59°; C4-C5-N6-C7 129°; N6-C7-C8-C9 137°; C7 on C8 equatorial; S13 on C12 equatorial; S15 on C16 equatorial; C17 on C16 axial	0.091

CO[C@H]1C[C@H](/N=C\[C@@H]2CCC[C@H]3SCS[C@@]32C)CO1

conformer	shape	energy above the lowest (eV)
1	C1-O2-C3-C4 -178°; C4-C5-N6-C7 121°; N6-C7-C8-C9 -140°; C7 on C8 axial; S13 on C12 equatorial; S15 on C16 equatorial; C17 on C16 axial	0.000
2	C1-O2-C3-C4 180°; C4-C5-N6-C7 154°; N6-C7-C8-C9 -94°; C7 on C8 axial; S13 on C12 equatorial; S15 on C16 equatorial; C17 on C16 axial	0.016
3	C1-O2-C3-C4 86°; C4-C5-N6-C7 158°; N6-C7-C8-C9 -99°; C7 on C8 axial; S13 on C12 equatorial; S15 on C16 equatorial; C17 on C16 axial	0.164